# Calculated tautomeric equilibria (isolated molecules, 298.15 K, machine-learned potential, ±0.02 eV)

tautomer A: tautomer B; ΔH (A to B) (eV); ΔG (A to B) (eV)
C=CCC=C(S)c1ccc(Cl)cc1: C=CCCC(=S)c1ccc(Cl)cc1; -0.034; -0.012
OC(=NC(O)S)c1ccccc1: O=C(NC(O)S)c1ccccc1; -0.472; -0.491
CSCOC1=CC=CC(=S)C1: CSCOc1cccc(S)c1; -0.921; -0.922
O=C(c1ccccc1)C(O)OCCO: O=C(OCCO)C(O)c1ccccc1; -0.540; -0.525
OCCOC(O)=C(O)c1ccccc1: O=C(OCCO)C(O)c1ccccc1; -1.037; -1.041
C#CC1C(=O)NC1=[N+]([O-])O: C#CC1C(=O)NC1[N+](=O)[O-]; -0.736; -0.717
C#CC1C(O)=NC1=[N+]([O-])O: C#CC1C(=O)NC1[N+](=O)[O-]; -1.473; -1.471
C#CC1C(O)=NC1[N+](=O)[O-]: C#CC1C(=O)NC1[N+](=O)[O-]; -0.665; -0.678
C#CC1=C(O)NC1=[N+]([O-])O: C#CC1C(=O)NC1[N+](=O)[O-]; -1.775; -1.763
C=C(O)CC(C)(C)c1ccccc1: CC(=O)CC(C)(C)c1ccccc1; -0.488; -0.507
CC(O)=CC(C)(C)c1ccccc1: CC(=O)CC(C)(C)c1ccccc1; -0.396; -0.401
C=C(O)ON=CC(C)C: CC(=O)ON=CC(C)C; -0.963; -0.974
CC(O)=NC1C=CCOO1: CC(=O)NC1C=CCOO1; -0.520; -0.566
C=C(O)NC1C=CCOO1: CC(=O)NC1C=CCOO1; -1.019; -1.061